Vibrations, calculated (isolated molecules, harmonic):

O=C(CC(F)(F)F)O/N=C/c1ccc(Cl)cc1, C10H7ClF3NO2:

Vibrational wavenumbers, cm⁻¹: 2, 22, 29, 43, 72, 79, 124, 152, 197, 218, 242, 306, 335, 338, 382, 414, 417, 450, 511, 523, 541, 546, 587, 640, 686, 709, 725, 784, 839, 847, 851, 872, 937, 962, 976, 986, 989, 997, 1035, 1100, 1120, 1124, 1188, 1195, 1239, 1239, 1301, 1310, 1326, 1333, 1375, 1385, 1434, 1469, 1532, 1610, 1646, 1670, 1848, 3102, 3127, 3173, 3184, 3204, 3217, 3218
Zero-point energy: 418.9 kJ/mol
Entropy at 298.15 K (vibrations below 60 cm^-1 counted as 60): 535.0 J/(mol K)
Rotational constants (GHz): 1.495, 0.118, 0.113

O=C(CC(F)(F)F)O/N=C\c1ccc(Cl)cc1, C10H7ClF3NO2:

Vibrational wavenumbers, cm⁻¹: 15, 27, 48, 55, 98, 108, 132, 144, 172, 210, 266, 332, 341, 359, 362, 413, 465, 475, 524, 530, 574, 584, 585, 627, 647, 694, 728, 786, 836, 842, 851, 876, 921, 938, 942, 976, 989, 997, 1034, 1123, 1129, 1140, 1154, 1210, 1216, 1229, 1306, 1316, 1317, 1335, 1377, 1428, 1437, 1443, 1529, 1609, 1640, 1680, 1851, 3104, 3153, 3161, 3184, 3214, 3219, 3264
Zero-point energy: 420.3 kJ/mol
Entropy at 298.15 K (vibrations below 60 cm^-1 counted as 60): 528.3 J/(mol K)
Rotational constants (GHz): 1.512, 0.124, 0.117

C=C[C@@H](F)CP(C)C, C6H12FP:

Vibrational wavenumbers, cm⁻¹: 48, 75, 101, 156, 194, 219, 227, 244, 276, 302, 329, 446, 597, 643, 691, 727, 757, 798, 837, 892, 898, 950, 962, 973, 1006, 1014, 1057, 1138, 1202, 1241, 1316, 1318, 1331, 1363, 1383, 1442, 1454, 1468, 1469, 1478, 1483, 1697, 3020, 3024, 3028, 3040, 3080, 3111, 3112, 3127, 3146, 3157, 3169, 3257
Zero-point energy: 439.5 kJ/mol
Entropy at 298.15 K (vibrations below 60 cm^-1 counted as 60): 420.8 J/(mol K)
Rotational constants (GHz): 3.544, 0.868, 0.768

CC(C)N1CCC(C2CC2)CC1, C11H21N:

Vibrational wavenumbers, cm⁻¹: 58, 62, 79, 145, 167, 214, 225, 240, 250, 281, 318, 345, 396, 427, 463, 468, 488, 516, 595, 759, 779, 827, 831, 843, 875, 896, 924, 928, 950, 964, 985, 994, 1010, 1041, 1051, 1072, 1084, 1114, 1137, 1140, 1148, 1154, 1179, 1200, 1202, 1224, 1225, 1233, 1278, 1284, 1307, 1330, 1341, 1359, 1370, 1383, 1388, 1399, 1404, 1422, 1428, 1438, 1472, 1477, 1490, 1491, 1494, 1503, 1508, 1510, 1518, 1520, 2909, 2918, 2982, 3028, 3029, 3030, 3036, 3040, 3068, 3078, 3080, 3092, 3109, 3115, 3116, 3129, 3138, 3140, 3144, 3224, 3237
Zero-point energy: 803.1 kJ/mol
Entropy at 298.15 K (vibrations below 60 cm^-1 counted as 60): 460.7 J/(mol K)
Rotational constants (GHz): 2.492, 0.426, 0.405